Torsional energies, computed (isolated molecules, the rest relaxed at each angle, atoms numbered as in the SMILES, hydrogens last, from a machine-learned potential, ±0.004 eV)

NC[C@@H]1CC=CC(=O)C1:

| N1-C2-C3-C4 angle (degrees) | energy (eV) |
| --- | --- |
| 0 | 0.249 |
| 60 | 0.104 |
| 120 | 0.232 |
| 180 | 0.020 |
| 240 | 0.160 |
| 300 | 0.000 |

CCc1ccncn1:

| C1-C2-C3-C4 angle (degrees) | energy (eV) |
| --- | --- |
| 0 | 0.021 |
| 60 | 0.030 |
| 120 | 0.003 |
| 180 | 0.033 |
| 240 | 0.003 |
| 300 | 0.030 |

COCC=S:

| C1-O2-C3-C4 angle (degrees) | energy (eV) |
| --- | --- |
| 0 | 0.263 |
| 60 | 0.015 |
| 120 | 0.090 |
| 180 | 0.000 |
| 240 | 0.090 |
| 300 | 0.015 |

O=C1NC[C@@H]1[C@@H]1CO1:

| C4-C5-C6-C7 angle (degrees) | energy (eV) |
| --- | --- |
| 0 | 0.157 |
| 60 | 0.032 |
| 120 | 0.074 |
| 180 | 0.027 |
| 240 | 0.099 |
| 300 | 0.151 |

C=C/C=C/C:

| C1-C2-C3-C4 angle (degrees) | energy (eV) |
| --- | --- |
| 0 | 0.155 |
| 60 | 0.172 |
| 120 | 0.232 |
| 180 | 0.000 |
| 240 | 0.232 |
| 300 | 0.172 |

CS[C@@H](C)N:

| C1-S2-C3-C4 angle (degrees) | energy (eV) |
| --- | --- |
| 0 | 0.168 |
| 60 | 0.026 |
| 120 | 0.110 |
| 180 | 0.000 |
| 240 | 0.179 |
| 300 | 0.031 |